## Enthalpies of isomers of C14H18FN5S (calculated, isolated molecules, 298.15 K, machine-learned potential, ±1.3 kJ/mol)

isomer: enthalpy above the lowest of these (kJ/mol)
C/C(CCN)=C(/S)c1c(N)c(C)c2nc(F)cnc2c1N: 0.0
C/C(CCN)=C(\S)c1c(N)c(C)c2nc(F)cnc2c1N: 8.1